Calculated bond dissociation enthalpies (gas phase, 298.15 K, some bonds left out, machine-learned potential, ±0.6 kcal/mol):

Cc1ccc(NC(=O)NO)cc1:

bond  radicals formed                                  bond dissociation enthalpy (kcal/mol)
N-O   Cc1ccc(NC([NH])=O)cc1 + [OH] (hydroxyl radical)  65.5
O-H   Cc1ccc(NC(=O)N[O])cc1 + [H] (hydrogen atom)      74.2
C-N   Cc1ccc(N[C]=O)cc1 + [NH]O                        76.8
N-H   Cc1ccc(NC(=O)[N]O)cc1 + [H] (hydrogen atom)      80.0
C-H   [CH2]c1ccc(NC(=O)NO)cc1 + [H] (hydrogen atom)    88.8
N-H   Cc1ccc([N]C(=O)NO)cc1 + [H] (hydrogen atom)      92.3
C-C   [CH3] (methyl radical) + O=C(NO)Nc1cc[c]cc1      103.7
C-H   Cc1[c]cc(NC(=O)NO)cc1 + [H] (hydrogen atom)      112.7
C-H   Cc1c[c]c(NC(=O)NO)cc1 + [H] (hydrogen atom)      113.0

Cc1ccc(NC(=O)Nc2ccc(N)cc2)cc1:

bond  radicals formed                                          bond dissociation enthalpy (kcal/mol)
C-N   Cc1ccc(N[C]=O)cc1 + [NH]c1ccc(N)cc1                      77.8
C-N   Cc1ccc([NH])cc1 + Nc1ccc(N[C]=O)cc1                      80.4
N-H   Cc1ccc(NC(=O)[N]c2ccc(N)cc2)cc1 + [H] (hydrogen atom)    86.1
N-H   Cc1ccc(NC(=O)Nc2ccc([NH])cc2)cc1 + [H] (hydrogen atom)   88.5
C-H   [CH2]c1ccc(NC(=O)Nc2ccc(N)cc2)cc1 + [H] (hydrogen atom)  88.6
N-H   Cc1ccc([N]C(=O)Nc2ccc(N)cc2)cc1 + [H] (hydrogen atom)    90.2
C-N   Cc1cc[c]cc1 + [NH]C(=O)Nc1ccc(N)cc1                      103.5
C-C   [CH3] (methyl radical) + Nc1ccc(NC(=O)Nc2cc[c]cc2)cc1    103.5
C-N   Cc1ccc(NC([NH])=O)cc1 + Nc1cc[c]cc1                      104.4
C-N   Cc1ccc(NC(=O)Nc2cc[c]cc2)cc1 + [NH2] (amino radical)     104.5
C-H   Cc1[c]cc(NC(=O)Nc2ccc(N)cc2)cc1 + [H] (hydrogen atom)    112.3
C-H   Cc1ccc(NC(=O)Nc2[c]cc(N)cc2)cc1 + [H] (hydrogen atom)    112.7
C-H   Cc1c[c]c(NC(=O)Nc2ccc(N)cc2)cc1 + [H] (hydrogen atom)    112.8
C-H   Cc1ccc(NC(=O)Nc2c[c]c(N)cc2)cc1 + [H] (hydrogen atom)    113.2

Cc1ccc(NC(=O)Nc2ccccc2)cc1:

bond  radicals formed                                       bond dissociation enthalpy (kcal/mol)
C-N   Cc1ccc([NH])cc1 + O=[C]Nc1ccccc1                      80.0
C-N   Cc1ccc(N[C]=O)cc1 + [NH]c1ccccc1                      80.7
C-H   [CH2]c1ccc(NC(=O)Nc2ccccc2)cc1 + [H] (hydrogen atom)  89.1
N-H   Cc1ccc([N]C(=O)Nc2ccccc2)cc1 + [H] (hydrogen atom)    89.6
N-H   Cc1ccc(NC(=O)[N]c2ccccc2)cc1 + [H] (hydrogen atom)    90.8
C-N   Cc1ccc(NC([NH])=O)cc1 + [c]1ccccc1 (phenyl radical)   103.7
C-C   [CH3] (methyl radical) + O=C(Nc1cc[c]cc1)Nc1ccccc1    104.0
C-N   Cc1cc[c]cc1 + [NH]C(=O)Nc1ccccc1                      104.1
C-H   Cc1c[c]c(NC(=O)Nc2ccccc2)cc1 + [H] (hydrogen atom)    111.5
C-H   Cc1ccc(NC(=O)Nc2[c]cccc2)cc1 + [H] (hydrogen atom)    111.7
C-H   Cc1ccc(NC(=O)Nc2c[c]ccc2)cc1 + [H] (hydrogen atom)    112.4
C-H   Cc1[c]cc(NC(=O)Nc2ccccc2)cc1 + [H] (hydrogen atom)    112.5
C-H   Cc1ccc(NC(=O)Nc2cc[c]cc2)cc1 + [H] (hydrogen atom)    113.4

Cc1ccc(NC(N)=O)cc1:

bond  radicals formed                               bond dissociation enthalpy (kcal/mol)
C-N   Cc1ccc([NH])cc1 + N[C]=O                      80.1
C-H   [CH2]c1ccc(NC(N)=O)cc1 + [H] (hydrogen atom)  89.0
N-H   Cc1ccc([N]C(N)=O)cc1 + [H] (hydrogen atom)    90.9
C-N   Cc1ccc(N[C]=O)cc1 + [NH2] (amino radical)     96.0
C-C   [CH3] (methyl radical) + NC(=O)Nc1cc[c]cc1    103.9
C-N   Cc1cc[c]cc1 + [NH]C(N)=O                      105.8
N-H   Cc1ccc(NC([NH])=O)cc1 + [H] (hydrogen atom)   106.0
C-H   Cc1c[c]c(NC(N)=O)cc1 + [H] (hydrogen atom)    111.7
C-H   Cc1[c]cc(NC(N)=O)cc1 + [H] (hydrogen atom)    112.6